Relaxed molecules: calculated positions (Å); atoms in the order of the SMILES, hydrogens last

## C[Si](C)(C)C1=CC(=O)C=CC1=O

24
C[Si](C)(C)C1=CC(=O)C=CC1=O
C 1.859 1.594 0.817
Si 1.282 -0.072 0.219
C 1.599 -1.374 1.520
C 2.112 -0.543 -1.380
C -0.588 -0.008 -0.059
C -1.468 -0.785 0.604
C -2.928 -0.722 0.376
O -3.696 -1.439 0.997
C -3.425 0.239 -0.630
C -2.573 1.022 -1.304
C -1.115 0.952 -1.064
O -0.356 1.680 -1.689
H 1.341 1.886 1.732
H 1.675 2.356 0.061
H 2.928 1.573 1.032
H 1.251 -2.357 1.202
H 1.114 -1.130 2.466
H 2.671 -1.449 1.710
H 1.930 0.213 -2.142
H 3.191 -0.635 -1.237
H 1.744 -1.500 -1.751
H -1.156 -1.506 1.350
H -4.494 0.268 -0.782
H -2.898 1.735 -2.049

Angles: C1–Si2–C3 110°, C1–Si2–C4 111°, C1–Si2–C5 109°, C3–Si2–C4 110°, C3–Si2–C5 107°, C4–Si2–C5 109°, Si2–C5–C6 124°, Si2–C5–C11 118°, C6–C5–C11 118°, C5–C6–C7 123°, C6–C7–O8 121°, C6–C7–C9 118°, O8–C7–C9 121°, C7–C9–C10 121°, C9–C10–C11 121°, C5–C11–C10 119°, C5–C11–O12 121°, C10–C11–O12 120°

## N#CCOC(=O)/C=C\[SiH3]

16
N#CCOC(=O)/C=C\[SiH3]
N -4.197 0.778 -2.448
C -3.298 0.284 -1.916
C -2.178 -0.380 -1.251
O -1.295 0.637 -0.781
C -0.217 0.149 -0.135
O -0.027 -1.033 0.025
C 0.673 1.224 0.337
C 1.794 0.916 1.002
Si 2.391 -0.816 1.423
H -1.664 -1.037 -1.951
H -2.540 -0.982 -0.421
H 0.372 2.239 0.117
H 2.407 1.752 1.321
H 1.448 -1.509 2.314
H 3.661 -0.620 2.154
H 2.671 -1.601 0.211

Angles: N1–C2–C3 178°, C2–C3–O4 107°, C3–O4–C5 113°, O4–C5–O6 123°, O4–C5–C7 112°, O6–C5–C7 125°, C5–C7–C8 120°, C7–C8–Si9 126°

## C#CCC(=O)/N=C/c1ccc([N+](=O)[O-])cc1

24
C#CCC(=O)/N=C/c1ccc([N+](=O)[O-])cc1
C -3.906 -0.992 -1.415
C -3.445 -0.069 -2.033
C -2.864 1.034 -2.795
C -1.347 1.026 -2.758
O -0.666 1.154 -3.744
N -0.813 0.951 -1.455
C 0.097 0.082 -1.260
C 0.773 -0.060 0.033
C 0.420 0.741 1.123
C 1.078 0.598 2.331
C 2.084 -0.356 2.431
N 2.782 -0.514 3.715
O 2.448 0.221 4.632
O 3.651 -1.369 3.783
C 2.454 -1.165 1.371
C 1.786 -1.009 0.164
H -4.327 -1.799 -0.868
H -3.171 0.995 -3.837
H -3.197 1.984 -2.372
H 0.408 -0.598 -2.056
H -0.373 1.466 1.004
H 0.829 1.199 3.191
H 3.242 -1.890 1.499
H 2.055 -1.627 -0.683

Angles: C1–C2–C3 179°, C2–C3–C4 112°, C3–C4–O5 123°, C3–C4–N6 114°, O5–C4–N6 123°, C4–N6–C7 117°, N6–C7–C8 122°, C7–C8–C9 121°, C7–C8–C16 119°, C9–C8–C16 120°, C8–C9–C10 120°, C9–C10–C11 119°, C10–C11–N12 119°, C10–C11–C15 123°, N12–C11–C15 119°, C11–N12–O13 117°, C11–N12–O14 118°, O13–N12–O14 125°, C11–C15–C16 118°, C8–C16–C15 121°

## CC(=O)O[C@H](NC=O)C(=O)O

18
CC(=O)O[C@H](NC=O)C(=O)O
C -0.903 1.049 -2.474
C -0.183 0.784 -1.192
O 0.605 1.517 -0.650
O -0.520 -0.420 -0.681
C 0.114 -0.735 0.564
N -0.314 0.083 1.636
C -1.273 -0.342 2.506
O -1.874 -1.387 2.405
C 1.635 -0.703 0.448
O 2.368 -0.359 1.330
O 2.044 -1.186 -0.733
H -0.601 2.014 -2.864
H -1.976 1.031 -2.296
H -0.672 0.262 -3.188
H -0.205 -1.755 0.766
H 0.194 0.930 1.821
H -1.450 0.375 3.318
H 3.009 -1.157 -0.719

Angles: C1–C2–O3 126°, C1–C2–O4 111°, O3–C2–O4 122°, C2–O4–C5 114°, O4–C5–N6 113°, O4–C5–C9 112°, N6–C5–C9 110°, C5–N6–C7 121°, N6–C7–O8 124°, C5–C9–O10 124°, C5–C9–O11 111°, O10–C9–O11 124°

## COc1ccc(CC(=O)/N=C\C#N)cc1

25
COc1ccc(CC(=O)/N=C\C#N)cc1
C 3.787 -0.501 -1.095
O 2.941 -1.169 -0.178
C 1.802 -0.528 0.185
C 1.448 0.751 -0.237
C 0.245 1.306 0.189
C -0.612 0.610 1.033
C -1.955 1.194 1.398
C -2.902 1.016 0.234
O -3.281 1.898 -0.492
N -3.373 -0.313 0.085
C -2.894 -1.086 -0.798
C -1.835 -0.741 -1.726
N -0.996 -0.514 -2.490
C -0.238 -0.668 1.455
C 0.955 -1.233 1.042
H 4.166 0.432 -0.675
H 3.264 -0.293 -2.030
H 4.615 -1.176 -1.284
H 2.082 1.314 -0.903
H -0.035 2.290 -0.163
H -1.886 2.261 1.596
H -2.364 0.689 2.273
H -3.293 -2.089 -0.897
H -0.891 -1.226 2.115
H 1.251 -2.220 1.366

Angles: C1–O2–C3 117°, O2–C3–C4 124°, O2–C3–C15 116°, C4–C3–C15 120°, C3–C4–C5 120°, C4–C5–C6 121°, C5–C6–C7 120°, C5–C6–C14 118°, C7–C6–C14 121°, C6–C7–C8 109°, C7–C8–O9 125°, C7–C8–N10 114°, O9–C8–N10 121°, C8–N10–C11 121°, N10–C11–C12 125°, C11–C12–N13 177°, C6–C14–C15 121°, C3–C15–C14 120°

## C#C[C@H]1CC[C@H](c2ccc(F)cc2)C1=O

26
C#C[C@H]1CC[C@H](c2ccc(F)cc2)C1=O
C -4.569 -0.540 -1.665
C -3.608 -0.570 -0.940
C -2.429 -0.634 -0.092
C -1.757 -2.007 0.019
C -0.340 -1.661 0.478
C 0.037 -0.461 -0.390
C 1.198 0.394 0.038
C 1.929 0.114 1.190
C 3.006 0.910 1.572
C 3.340 1.989 0.779
F 4.381 2.761 1.136
C 2.643 2.298 -0.375
C 1.573 1.493 -0.742
C -1.290 0.295 -0.551
O -1.430 1.412 -0.967
H -5.416 -0.501 -2.305
H -2.688 -0.285 0.914
H -1.737 -2.479 -0.964
H -2.282 -2.670 0.702
H -0.363 -1.369 1.529
H 0.356 -2.491 0.373
H 0.237 -0.838 -1.402
H 1.673 -0.736 1.805
H 3.579 0.698 2.462
H 2.939 3.149 -0.969
H 1.014 1.728 -1.636

Angles: C1–C2–C3 178°, C2–C3–C4 116°, C2–C3–C14 114°, C4–C3–C14 104°, C3–C4–C5 103°, C4–C5–C6 104°, C5–C6–C7 118°, C5–C6–C14 103°, C7–C6–C14 115°, C6–C7–C8 122°, C6–C7–C13 120°, C8–C7–C13 119°, C7–C8–C9 121°, C8–C9–C10 118°, C9–C10–F11 119°, C9–C10–C12 122°, F11–C10–C12 119°, C10–C12–C13 119°, C7–C13–C12 121°, C3–C14–C6 108°, C3–C14–O15 125°, C6–C14–O15 127°